Isomers of C10H13BClNO2, computed (gas phase, 298.15 K, ±3 kJ/mol)

{"isomer": "CN(/C=C/B(O)O)Cc1ccc(Cl)cc1", "delta_h_relative_to_the_lowest_isomer_listed_kj_per_mol": 0}
{"isomer": "OB(O)c1c(Cl)cccc1CC[C@@H]1CN1", "delta_h_relative_to_the_lowest_isomer_listed_kj_per_mol": 38}